# Tautomers (computed, gas phase, 298.15 K, from a machine-learned potential, ±2 kJ/mol)

tautomer A: tautomer B; ΔH (A to B) (kJ/mol); ΔG (A to B) (kJ/mol); B at equilibrium (%)
- CN(CC(N)=O)C(O)C=N: CN(CC(N)=O)C(=O)CN; -87.5; -92.7; >99
- CN(CC(=N)O)C(O)C=N: CN(CC(N)=O)C(=O)CN; -147.6; -151.9; >99
- CN(C=C(N)O)C(O)=CN: CN(CC(N)=O)C(=O)CN; -182.3; -185.9; >99
- CN(C=C(N)O)C(O)C=N: CN(CC(N)=O)C(=O)CN; -175.2; -178.8; >99
- CN(C=C(N)O)C(=O)CS: CN(CC(N)=O)C(=O)CS; -93.0; -94.9; >99
- CN(CC(=N)O)C(O)=CS: CN(CC(N)=O)C(=O)CS; -126.2; -130.4; >99
- CN(C=C(N)O)C(O)C=S: CN(CC(N)=O)C(=O)CS; -206.6; -211.2; >99
- CN(CC(N)=O)C(O)=CS: CN(CC(N)=O)C(=O)CS; -78.3; -81.3; >99
- CN(CC(=N)O)C(O)=CS(C)(=O)=O: CN(CC(N)=O)C(=O)CS(C)(=O)=O; -113.0; -112.9; >99
- CN(C=C(N)O)C(O)=CS(C)(=O)=O: CN(CC(N)=O)C(=O)CS(C)(=O)=O; -148.8; -148.1; >99
- CN(C=C(N)O)C(=O)CS(C)(=O)=O: CN(CC(N)=O)C(=O)CS(C)(=O)=O; -95.2; -96.0; >99
- CN(CC(N)=O)C(O)=CS(C)(=O)=O: CN(CC(N)=O)C(=O)CS(C)(=O)=O; -64.6; -63.6; >99
- CN(C=C(N)O)C(=O)C=[N+]([O-])O: CN(CC(N)=O)C(=O)C[N+](=O)[O-]; -138.0; -140.3; >99
- CN(CC(=N)O)C(=O)C[N+](=O)[O-]: CN(CC(N)=O)C(=O)C[N+](=O)[O-]; -61.6; -61.6; >99
- CN(CC(=N)O)C(=O)C=[N+]([O-])O: CN(CC(N)=O)C(=O)C[N+](=O)[O-]; -69.8; -73.6; >99
- CN(C=C(N)O)C(O)=C=[N+]([O-])O: CN(CC(N)=O)C(=O)C[N+](=O)[O-]; -279.9; -280.1; >99